# Geometry (calculated, gas phase, Å, at the energy minimum)

## C/C(=C/C#N)C(F)(F)F, C5H4F3N

13
C/C(=C/C#N)C(F)(F)F
H 1.6085 1.0462 -0.9616
N -0.4403 3.4021 -0.5099
C 0.9109 -1.3886 -0.1270
F -1.9641 -1.1129 -0.0735
C -0.0098 2.3276 -0.4849
F -1.0791 -0.7207 1.8507
H 1.8746 -1.2237 -0.6000
H 1.0712 -1.8016 0.8678
H 0.3556 -2.1266 -0.7039
F -1.8847 0.8985 0.6856
C -1.2106 -0.2394 0.6075
C 0.6260 1.0478 -0.5091
C 0.1417 -0.1087 -0.0418

Rotational constants (GHz): 2.485, 1.329, 1.026

## O/N=C/c1ccccc1/N=N/[C@H]1CCc2cnncc21, C14H13N5O

33
O/N=C/c1ccccc1/N=N/[C@H]1CCc2cnncc21
C 3.3940 0.9613 0.9423
H 3.7213 2.6973 -1.4612
H -3.5179 -2.4267 -2.0798
H -2.1310 -0.6612 -2.9979
H -0.7997 2.5298 0.2012
C 2.4918 1.8232 0.1049
C 1.1996 1.7747 0.5681
N 0.5174 3.2078 -1.2054
H -2.7211 -4.1229 1.7692
H 2.2255 -0.8509 1.0795
N -1.3758 0.7487 -1.7063
H -0.8330 2.3395 -2.4979
H 3.9521 1.5829 1.6455
C -2.5319 -3.3683 1.0194
O -1.2798 1.5439 -2.8337
C -2.0222 -1.4159 -0.9325
C -1.5788 -2.3870 1.2507
H 4.1181 0.4011 0.3534
C -3.2284 -3.3860 -0.1852
C 2.7363 2.6027 -1.0239
H 2.7359 -0.2571 2.6643
C -1.3186 -1.4192 0.2836
C 0.2366 2.5186 -0.1013
N -0.1208 -0.0700 1.6220
N -0.2520 -0.4942 0.4588
H -1.0076 -2.3664 2.1672
N 1.7698 3.2490 -1.6709
C -2.9720 -2.4185 -1.1458
H 0.9422 1.3601 2.6668
C 2.3931 0.0446 1.6778
C -1.8366 -0.4117 -1.9811
C 1.0586 0.8237 1.7249
H -3.9650 -4.1529 -0.3768

Rotational constants (GHz): 0.619, 0.259, 0.196